Reaction energies, computed (isolated molecules, 298.15 K, from a machine-learned potential, ±4 kJ/mol)

reaction,reaction enthalpy (kJ/mol)
CC(C)(CCl)OC1COCSC2CNOC12 + hydrogen chloride (Cl) = CC(C)(C)OC1COCSC2CNOC12 + chlorine (ClCl),104
CC(C)(C)OC1COC(Cl)SC2CNOC12 + hydrogen chloride (Cl) = CC(C)(C)OC1COCSC2CNOC12 + chlorine (ClCl),123
ethane (CC) + CC(C)OC1COCSC2CNOC12 = CC(C)(C)OC1COCSC2CNOC12 + methane (C),-29
CC(C)(C)OC1COCS(=O)C2CNOC12 + water (O) = CC(C)(C)OC1COCSC2CNOC12 + hydrogen peroxide (OO),207